Tautomers, calculated (isolated molecules, 298.15 K, from a machine-learned potential, ±2 kJ/mol)

tautomer A	tautomer B	ΔH (A to B) (kJ/mol)	ΔG (A to B) (kJ/mol)	B at equilibrium (%)
Nc1cccc(NC=CO)c1	Nc1cccc(NCC=O)c1	-26.6	-22.3	>99
Nc1cccc(N=CCO)c1	Nc1cccc(NCC=O)c1	-17.8	-18.1	>99